Reaction energies, computed (gas phase, 298.15 K, ±4 kJ/mol)

reaction,type,ΔH (kJ/mol),Gibbs energy of reaction (kJ/mol)
FC(F)(F)c1ccc2cccc(Cl)c2c1 + O[N+](=O)[O-] -> O=[N+]([O-])c1cc(Cl)c2cc(C(F)(F)F)ccc2c1 + O,nitration of the aromatic ring with nitric acid,-119,-112
FC(F)(F)c1ccc2cccc(Cl)c2c1 + ClCl -> FC(F)(F)c1ccc2ccc(Cl)c(Cl)c2c1 + Cl,chlorination of the aromatic ring,-113,-110
FC(F)(F)c1ccc2cccc(Cl)c2c1 + ClCl -> FC(F)(F)c1ccc2cc(Cl)cc(Cl)c2c1 + Cl,chlorination of the aromatic ring,-119,-117
FC(F)(F)c1ccc2cccc(Cl)c2c1 + O[N+](=O)[O-] -> O=[N+]([O-])c1ccc(Cl)c2cc(C(F)(F)F)ccc12 + O,nitration of the aromatic ring with nitric acid,-104,-98
FC(F)(F)c1cccc2ccc(Cl)cc12 + O[N+](=O)[O-] -> O=[N+]([O-])c1ccc(C(F)(F)F)c2cc(Cl)ccc12 + O,nitration of the aromatic ring with nitric acid,-102,-96
FC(F)(F)c1cccc2ccc(Cl)cc12 + ClCl -> FC(F)(F)c1c(Cl)ccc2ccc(Cl)cc12 + Cl,chlorination of the aromatic ring,-91,-88
FC(F)(F)c1cccc2ccc(Cl)cc12 + O[N+](=O)[O-] -> O=[N+]([O-])c1ccc2ccc(Cl)cc2c1C(F)(F)F + O,nitration of the aromatic ring with nitric acid,-80,-74
FC(F)(F)c1cccc2ccc(Cl)cc12 + C -> Cc1cccc2ccc(Cl)cc12 + FC(F)F,exchange of groups with methane,15,7